# Isomers (computed, gas phase, 298.15 K, from a machine-learned potential, ±1.4 kJ/mol)

## C8H16O

| isomer | ΔH relative to the lowest isomer listed (kJ/mol) |
| --- | --- |
| C=CCCCCCOC | 95.7 |
| COC/C=C/CC(C)C | 82.7 |
| CC(C)C/C=C/CCO | 35.7 |
| CCCCCCCC=O | 0.0 |

## C9H18N2O3

| isomer | ΔH relative to the lowest isomer listed (kJ/mol) |
| --- | --- |
| NCN1[C@@H](CCO)C[C@@H]2CCO[C@]21O | 56.0 |
| NCN1[C@@H](CCO)C[C@H]2CCO[C@@]21O | 55.0 |
| NCN1[C@@H](CCO)C[C@@H]2CCO[C@@]21O | 3.9 |
| NCN1[C@@H](CCO)C[C@H]2CCO[C@]21O | 0.0 |